Geometry, computed (isolated molecules, Å, at the energy minimum):

34
C17H16O
C 1.81 0.43 -4.15
C 1.76 -2.13 1.45
C -2.32 0.18 -1.76
O 0.45 0.04 -4.09
H -2.94 1.16 2.60
C -1.77 0.83 -0.65
H 1.91 1.51 -4.09
C -0.94 0.38 2.34
H 1.34 1.39 -1.89
H -1.97 -0.60 -3.74
H 2.53 -2.63 2.02
H 2.38 -0.03 -3.34
H 1.19 0.82 4.96
H 2.44 -0.93 3.74
C -0.24 -0.64 1.69
C -0.45 1.27 -0.74
H 0.87 -1.95 -0.47
H -0.02 1.81 0.10
H -0.96 1.66 4.07
H -3.61 1.37 0.37
H -3.34 -0.16 -1.73
H 2.17 0.08 -5.11
C 1.49 -0.57 3.36
C -0.41 0.89 3.54
C 0.79 0.42 4.04
H 2.21 -3.21 -0.30
C 0.99 -1.10 2.17
C -1.56 -0.08 -2.89
C -2.22 0.89 1.83
C -2.59 1.05 0.55
C 0.32 1.03 -1.87
H -0.66 -1.07 0.80
C 1.60 -2.45 0.16
C -0.23 0.34 -2.95

Structure: C=Cc1cccc(/C=C\c2ccc(OC)cc2)c1